**Tautomers, computed (isolated molecules, 298.15 K, ±1.7 kJ/mol)**

tautomer A	tautomer B	ΔH (A to B) (kJ/mol)	ΔG (A to B) (kJ/mol)	B at equilibrium (%)
NCC1C=C(O)OC1	NCC1COC(=O)C1	-98.9	-98.0	>99
N=C1C(CN)COC1O	NCC1COC(=O)C1N	-86.2	-82.9	>99
NCC1COC(O)=C1N	NCC1COC(=O)C1N	-102.8	-97.3	>99
NCC1=C(N)C(O)OC1	NCC1COC(=O)C1N	-78.5	-73.6	>99
OB(O)C1C=C(O)OC1	O=C1CC(B(O)O)CO1	-97.7	-96.6	>99
OC1=CC(Br)CO1	O=C1CC(Br)CO1	-82.0	-81.0	>99
OC1=CC(C(F)F)CO1	O=C1CC(C(F)F)CO1	-92.8	-91.3	>99
OC1=CC(C2CC2)CO1	O=C1CC(C2CC2)CO1	-101.4	-101.2	>99
OC1=CC(C2CO2)CO1	O=C1CC(C2CO2)CO1	-97.8	-94.6	>99
OCCC1C=C(O)OC1	O=C1CC(CCO)CO1	-101.8	-100.7	>99